## Reaction energies, computed (gas phase, 298.15 K, machine-learned potential, ±3 kJ/mol)

reaction,type,reaction enthalpy (kJ/mol),ΔG (kJ/mol)
CC(=O)c1cscn1 + CO ⇌ COC(C)(O)c1cscn1,addition of methanol to the carbonyl group,-29,27
CC(=O)c1nc(F)cs1 + NO ⇌ CC(=NO)c1nc(F)cs1 + O,oxime formation,-46,-37
CC(=O)c1nc(N)cs1 + NO ⇌ CC(=NO)c1nc(N)cs1 + O,oxime formation,-47,-40
CC(=O)c1nc(O)cs1 + C ⇌ CC=O + Cc1nc(O)cs1,exchange of groups with methane,40,29
CC(=O)c1nc(S)cs1 + CN ⇌ CN=C(C)c1nc(S)cs1 + O,imine formation with methylamine,-11,-8
CC(=O)c1nccs1 + O[N+](=O)[O-] ⇌ CC(=O)c1ncc([N+](=O)[O-])s1 + O,nitration of the aromatic ring with nitric acid,-94,-89